Calculated bond lengths and angles (isolated molecules, atoms numbered as in the SMILES, hydrogens last):

**COC(=O)[C@]12CC[C@@H](N(C)C)C[C@@]1(S(C)(=O)=O)OC2**

bond: length (Å)
C1-O2: 1.434
O2-C3: 1.337
C3=O4: 1.204
C3-C5: 1.505
C5-C6: 1.532
C6-C7: 1.531
C7-C8: 1.536
C8-N9: 1.459
N9-C10: 1.450
N9-C11: 1.452
C8-C12: 1.542
C12-C13: 1.514
C13-S14: 1.824
S14-C15: 1.767
S14=O16: 1.434
S14=O17: 1.438
C13-O18: 1.434
O18-C19: 1.458
C13-C5: 1.553
C19-C5: 1.530

angle: value (degrees)
C1-O2-C3: 114.1
O2-C3-O4: 124.4
O2-C3-C5: 111.3
O4-C3-C5: 124.2
C3-C5-C6: 110.2
C3-C5-C13: 119.2
C3-C5-C19: 119.1
C6-C5-C13: 108.0
C6-C5-C19: 113.3
C13-C5-C19: 84.6
C5-C6-C7: 112.5
C6-C7-C8: 112.7
C7-C8-N9: 110.9
C7-C8-C12: 110.7

**COC(=O)[C@]12CC[C@H](NC(C)=O)[C@H]1C2**

bond: length (Å)
C1-O2: 1.432
O2-C3: 1.343
C3=O4: 1.208
C3-C5: 1.479
C5-C6: 1.515
C6-C7: 1.536
C7-C8: 1.537
C8-N9: 1.454
N9-C10: 1.358
C10-C11: 1.509
C10=O12: 1.219
C8-C13: 1.510
C13-C14: 1.488
C13-C5: 1.526
C14-C5: 1.511

angle: value (degrees)
C1-O2-C3: 114.2
O2-C3-O4: 123.3
O2-C3-C5: 112.0
O4-C3-C5: 124.7
C3-C5-C6: 122.5
C3-C5-C13: 118.0
C3-C5-C14: 116.0
C6-C5-C13: 107.9
C6-C5-C14: 116.7
C13-C5-C14: 58.7
C5-C6-C7: 104.3
C6-C7-C8: 105.0
C7-C8-N9: 111.7
C7-C8-C13: 104.5

**COC(=O)[C@]12CC[C@@]1(COc1ncc(SC)c(C)n1)N2**

bond: length (Å)
C1-O2: 1.431
O2-C3: 1.341
C3=O4: 1.209
C3-C5: 1.468
C5-C6: 1.519
C6-C7: 1.562
C7-C8: 1.527
C8-C9: 1.494
C9-O10: 1.429
O10-C11: 1.341
C11:N12: 1.320
N12:C13: 1.341
C13:C14: 1.382
C14-S15: 1.756
S15-C16: 1.796
C14:C17: 1.412
C17-C18: 1.493
C17:N19: 1.325
C8-N20: 1.461
C8-C5: 1.502
N19:C11: 1.336
N20-C5: 1.479

angle: value (degrees)
C1-O2-C3: 113.9
O2-C3-O4: 123.8
O2-C3-C5: 112.4
O4-C3-C5: 123.8
C3-C5-C6: 131.9
C3-C5-C8: 124.5
C3-C5-N20: 117.9
C6-C5-C8: 91.4
C6-C5-N20: 107.6
C8-C5-N20: 58.7
C5-C6-C7: 88.9
C6-C7-C8: 88.9
C7-C8-C9: 128.2
C7-C8-N20: 106.6

**COC(=O)[C@]12CC[C@H]1CC[C@H]2C[C@H]1CCOC1**

bond: length (Å)
C1-O2: 1.431
O2-C3: 1.348
C3=O4: 1.207
C3-C5: 1.501
C5-C6: 1.545
C6-C7: 1.546
C7-C8: 1.547
C8-C9: 1.524
C9-C10: 1.528
C10-C11: 1.532
C11-C12: 1.523
C12-C13: 1.528
C13-C14: 1.532
C14-C15: 1.529
C15-O16: 1.429
O16-C17: 1.424
C8-C5: 1.574
C17-C13: 1.522
C11-C5: 1.545

angle: value (degrees)
C1-O2-C3: 114.5
O2-C3-O4: 122.6
O2-C3-C5: 111.2
O4-C3-C5: 126.2
C3-C5-C6: 114.5
C3-C5-C8: 114.7
C3-C5-C11: 113.6
C6-C5-C8: 89.7
C6-C5-C11: 116.3
C8-C5-C11: 105.4
C5-C6-C7: 90.3
C6-C7-C8: 90.7
C7-C8-C9: 115.5
C7-C8-C5: 89.2